**Proton affinities, computed (gas phase, 298.15 K, from a machine-learned potential, ±1.9 kJ/mol)**

**CS(=O)CC(=O)Br**

| ion formed | atom | proton affinity (kJ/mol) |
| --- | --- | --- |
| CS(=[OH+])CC(=O)Br | O | 862.9 |

**CS(=O)CC(=O)CCO**

| ion formed | atom | proton affinity (kJ/mol) |
| --- | --- | --- |
| CS(=[OH+])CC(=O)CCO | O | 902.2 |